# Bond dissociation enthalpy by substituent, calculated (isolated molecules, 298.15 K, ±0.6 kcal/mol)

| substituent | molecule | product | bond dissociation enthalpy (kcal/mol) |
| --- | --- | --- | --- |
| H | CCCCP(=O)(OC)OC | [CH2]C + [CH2]CP(=O)(OC)OC | 88.3 |
| aminomethyl | COP(=O)(CCCCCN)OC | [CH2]CP(=O)(OC)OC + [CH2]CCN | 88.5 |
| vinyl | C=CCCCCP(=O)(OC)OC | [CH2]CC=C + [CH2]CP(=O)(OC)OC | 88.8 |
| trifluoromethyl | COP(=O)(CCCCC(F)(F)F)OC | [CH2]CP(=O)(OC)OC + [CH2]CC(F)(F)F | 89.4 |
| methoxy | COCCCCP(=O)(OC)OC | [CH2]COC + [CH2]CP(=O)(OC)OC | 90.1 |
| fluoro | COP(=O)(CCCCF)OC | [CH2]CP(=O)(OC)OC + [CH2]CF | 90.2 |
| cyano | COP(=O)(CCCCC#N)OC | [CH2]CP(=O)(OC)OC + [CH2]CC#N | 91.6 |
| nitro | COP(=O)(CCCC[N+](=O)[O-])OC | [CH2]CP(=O)(OC)OC + [CH2]C[N+](=O)[O-] | 92.2 |